A relaxed molecule: calculated positions (pm); atoms in the order of the SMILES, hydrogens last

CC(=O)C/C=C\CCF

Bonds of each atom but hydrogen, with their lengths:
C1: C2 150.6, H10 108.4, H11 109.1, H12 109.0
C2: C1 150.6, O3 121.1, C4 151.9
O3: C2 121.1
C4: C2 151.9, C5 151.0, H13 108.7, H14 109.0
C5: C4 151.0, C6 133.6, H15 108.2
C6: C5 133.6, C7 149.7, H16 108.4
C7: C6 149.7, C8 151.4, H17 109.0, H18 109.2
C8: C7 151.4, F9 139.3, H19 108.8, H20 109.0
F9: C8 139.3

Double bonds: C2=O3, C5=C6

Angles: C1–C2–O3 122°, C1–C2–C4 117°, O3–C2–C4 121°, C2–C4–C5 109°, C4–C5–C6 125°, C5–C6–C7 126°, C6–C7–C8 112°, C7–C8–F9 110°

atom  x (pm)  y (pm)  z (pm)
C1    -205.6  110.5   -145.9
C2    -163.9  29.8    -25.8
O3    -170.2  73.8    86.9
C4    -108.8  -109.1  -53.1
C5    33.7    -97.7   -101.6
C6    139.2   -75.7   -22.6
C7    135.3   -58.6   126.1
C8    171.0   82.5    167.7
F9    301.3   111.5   128.0
H10   -228.8  212.3   -116.6
H11   -293.2  64.3    -191.6
H12   -126.1  110.1   -220.5
H13   -115.0  -166.0  39.3
H14   -169.5  -158.5  -128.9
H15   49.9    -104.8  -208.3
H16   236.8   -67.1   -68.9
H17   35.9    -79.4   165.7
H18   205.9   -127.2  173.3
H19   105.2   155.4   120.8
H20   166.5   93.9    276.0